Isomers, computed (isolated molecules, 298.15 K)

**C10H16FN (±0.2 kcal/mol)**

isomer,enthalpy above the lowest of these (kcal/mol)
C=C[C@H](CF)N/C=C\C1CCC1,1.5
C=C[C@H](CF)N/C=C/C1CCC1,0.0

**C8H11NO (±0.5 kcal/mol)**

isomer,enthalpy above the lowest of these (kcal/mol)
C#CC[C@H]1C[N@]1CC(C)=O,70.0
COCC=C=CCCC#N,55.3
C=C[C@H](OC#N)C1CCC1,53.8
CCc1cc(C2CC2)no1,46.3
N#CC[C@H](CC=O)C1CC1,27.8
CCc1nc(C2CC2)co1,22.3
C=C(C)C[C@H](C#N)C(C)=O,16.8
CCc1ccnc(CO)c1,0.0

**C13H18O2 (±0.2 kcal/mol)**

isomer,enthalpy above the lowest of these (kcal/mol)
COc1ccc([C@H]2CC[C@H](OC)C2)cc1,0.5
COc1ccc([C@H]2CC[C@@H](OC)C2)cc1,0.0